**Computed conformers (gas phase, atoms numbered as in the SMILES, hydrogens last, ±0.004 eV)**

CC(C)(C)[C@@H]1CC[C@@](C)(NS(=O)(=O)c2nnco2)O1

conformer  shape                                                                              relative energy (eV)
1          C1-C2-C5-C6 -61°; C7-C8-N10-S11 81°; C8-N10-S11-O12 -179°; N10-S11-C14-N15 46°     0.000
2          C1-C2-C5-C6 55°; C7-C8-N10-S11 169°; C8-N10-S11-O12 53°; N10-S11-C14-N15 -64°      0.014
3          C1-C2-C5-C6 180°; C7-C8-N10-S11 -172°; C8-N10-S11-O12 -164°; N10-S11-C14-N15 103°  0.089
4          C1-C2-C5-C6 174°; C7-C8-N10-S11 -75°; C8-N10-S11-O12 173°; N10-S11-C14-N15 114°    0.114
5          C1-C2-C5-C6 -66°; C7-C8-N10-S11 -42°; C8-N10-S11-O12 54°; N10-S11-C14-N15 99°      0.125

O=C(/C=C/CCO)CCCl

conformer  shape                                                                                      relative energy (eV)
1          O1-C2-C3-C4 -179°; C3-C4-C5-C6 108°; C4-C5-C6-O7 -66°; C5-C6-O7-H17 55°; O1-C2-C8-C9 2°    0.000
2          O1-C2-C3-C4 4°; C3-C4-C5-C6 108°; C4-C5-C6-O7 -65°; C5-C6-O7-H17 59°; O1-C2-C8-C9 1°       0.000
3          O1-C2-C3-C4 -175°; C3-C4-C5-C6 -107°; C4-C5-C6-O7 64°; C5-C6-O7-H17 -63°; O1-C2-C8-C9 71°  0.005
4          O1-C2-C3-C4 1°; C3-C4-C5-C6 125°; C4-C5-C6-O7 64°; C5-C6-O7-H17 -174°; O1-C2-C8-C9 0°      0.036
5          O1-C2-C3-C4 -180°; C3-C4-C5-C6 118°; C4-C5-C6-O7 -180°; C5-C6-O7-H17 -65°; O1-C2-C8-C9 1°  0.044

O=C(/C=C\CCO)CCCl

conformer  shape                                                                                                                    relative energy (eV)
1          O1-C2-C3-C4 -23°; C3-C4-C5-C6 96°; C4-C5-C6-O7 -59°; C5-C6-O7-H17 -32°; O1-C2-C8-C9 1°; hydrogen bond O7-H···O1 1.97 Å   0.000
2          O1-C2-C3-C4 -26°; C3-C4-C5-C6 96°; C4-C5-C6-O7 -59°; C5-C6-O7-H17 -31°; O1-C2-C8-C9 23°; hydrogen bond O7-H···O1 1.96 Å  0.012
3          O1-C2-C3-C4 29°; C3-C4-C5-C6 -98°; C4-C5-C6-O7 59°; C5-C6-O7-H17 30°; O1-C2-C8-C9 58°; hydrogen bond O7-H···O1 1.96 Å    0.040
4          O1-C2-C3-C4 14°; C3-C4-C5-C6 -86°; C4-C5-C6-O7 -180°; C5-C6-O7-H17 -69°; O1-C2-C8-C9 1°                                  0.082
5          O1-C2-C3-C4 7°; C3-C4-C5-C6 167°; C4-C5-C6-O7 60°; C5-C6-O7-H17 65°; O1-C2-C8-C9 1°                                      0.097

C1CC[C@@H]2C[C@@H]3SCOC[C@@H]3CCC[C@@H]2C1

conformer  shape                                                                         relative energy (eV)
1          differs in other angles                                                       0.000
2          C5 on C4 equatorial; C14 on C15 axial; C5 on C6 axial; C12 on C11 equatorial  0.042
3          differs in other angles                                                       0.109
4          differs in other angles                                                       0.317

C1CC[C@@H]2C[C@@H]3SCOC[C@@H]3CCC[C@H]2C1

conformer  shape                                                                              relative energy (eV)
1          C5 on C4 equatorial; C14 on C15 equatorial; C5 on C6 equatorial; C12 on C11 axial  0.000
2          C5 on C4 equatorial; C14 on C15 equatorial; C5 on C6 axial; C12 on C11 equatorial  0.222
3          differs in other angles                                                            0.250
4          differs in other angles                                                            0.318

C1CC[C@@H]2C[C@@H]3SCOC[C@H]3CCC[C@@H]2C1

conformer  shape                                                                              relative energy (eV)
1          C5 on C4 equatorial; C14 on C15 axial; C5 on C6 equatorial; C12 on C11 equatorial  0.000
2          differs in other angles                                                            0.285
3          differs in other angles                                                            0.339